**Proton affinities (computed, isolated molecules, 298.15 K, ±2 kJ/mol)**

N#CCC(O)C(O)C1CO1:

| ion formed | atom | proton affinity (kJ/mol) |
| --- | --- | --- |
| N#CCC(O)C(O)C1C[OH+]1 | O | 811.1 |
| [NH+]#CCC(O)C(O)C1CO1 | N | 810.1 |
| N#CCC(O)C([OH2+])C1CO1 | O | 796.8 |

N#CCC(O)C(O)C=O:

| ion formed | atom | proton affinity (kJ/mol) |
| --- | --- | --- |
| [NH+]#CCC(O)C(O)C=O | N | 793.4 |
| N#CCC(O)C(O)C=[OH+] | O | 786.4 |
| N#CCC(O)C([OH2+])C=O | O | 779.4 |

N#CCC(O)C(O)COC(F)(F)F:

| ion formed | atom | proton affinity (kJ/mol) |
| --- | --- | --- |
| [NH+]#CCC(O)C(O)COC(F)(F)F | N | 798.5 |
| N#CCC(O)C([OH2+])COC(F)(F)F | O | 776.4 |
| N#CCC([OH2+])C(O)COC(F)(F)F | O | 773.6 |